Distorted molecules, calculated positions (Å) and forces (kcal/mol/Å, ±0.2). Atoms in the order of the SMILES, hydrogens last

CC(=O)O[C@H](C[S@](C)=O)C(F)(F)F

Energy above the relaxed shape: 235.8 kcal/mol

atom  x (Å)   y (Å)   z (Å)   Fx (kcal/mol/Å)  Fy (kcal/mol/Å)  Fz (kcal/mol/Å)
C1    -0.571  2.287   -2.049  119.3            -29.3            -137.4
C2    -0.011  0.715   -1.836  -30.2            331.4            34.1
O3    -0.309  -0.056  -2.571  -35.2            -208.1           -117.4
O4    0.739   0.943   -0.832  73.4             -98.6            64.2
C5    1.269   -0.434  -0.437  -146.0           47.6             54.4
C6    0.021   -1.205  0.245   600.1            218.9            611.9
S7    -0.983  -0.007  1.214   247.2            -85.5            240.2
C8    -1.825  -1.203  2.253   41.6             -58.3            -112.2
O9    -1.912  0.497   0.441   -245.6           129.9            -218.1
C10   2.337   -0.173  0.420   156.6            -90.9            -29.7
F11   2.958   -1.421  0.745   -29.9            8.9              -2.5
F12   2.123   0.360   1.509   -20.3            62.6             75.7
F13   3.396   0.369   -0.261  -26.6            24.5             10.2
H14   0.233   3.089   -1.767  -22.8            -37.2            -28.3
H15   -0.932  2.302   -3.191  8.1              11.5             69.7
H16   -1.145  2.375   -1.283  -114.6           15.9             93.2
H17   1.515   -0.930  -1.258  32.0             -45.3            -79.2
H18   0.463   -1.818  1.019   -12.6            -26.4            -14.4
H19   -0.473  -1.336  -0.284  -559.7           -203.0           -609.0
H20   -1.238  -1.791  2.851   47.2             -23.8            37.0
H21   -2.120  -1.929  1.443   -7.5             8.7              17.7
H22   -2.648  -0.979  2.763   -74.5            46.4             40.0

Bond to hydrogen, length, relaxed length, force on H away from its neighbour:
C1–H14 1.170 1.087 -48.0
C1–H15 1.198 1.084 -68.8
C1–H16 0.961 1.089 144.2
C5–H17 0.990 1.091 96.3
C6–H18 1.082 1.089 -0.5
C6–H19 0.736 1.090 850.0
C8–H20 1.024 1.089 62.4
C8–H21 1.127 1.088 -16.4
C8–H22 0.994 1.087 92.7

COC(=O)/C=C/C=C/C=C/Cc1ccccc1

Energy above the relaxed shape: 200.9 kcal/mol

atom  x (Å)   y (Å)   z (Å)   Fx (kcal/mol/Å)  Fy (kcal/mol/Å)  Fz (kcal/mol/Å)
C1    -4.099  5.320   4.341   245.0            71.8             -124.0
O2    -2.832  4.372   4.036   -16.6            4.5              15.3
C3    -2.898  3.528   3.013   -155.3           46.7             -52.3
O4    -4.074  3.537   2.238   151.0            -11.9            87.2
C5    -1.699  2.714   2.884   -62.7            0.1              -35.4
C6    -1.774  1.813   1.910   5.3              -59.5            -37.7
C7    -0.706  0.801   1.670   -68.6            85.6             17.1
C8    -0.791  -0.008  0.656   89.4             -106.8           3.9
C9    0.348   -1.061  0.537   -1.3             54.0             17.9
C10   0.422   -2.057  -0.330  -184.0           146.0            -38.2
C11   1.416   -2.817  -0.666  199.8            -124.4           -59.2
C12   2.124   -2.804  -2.248  -81.1            170.4            246.8
C13   2.506   -1.525  -2.489  87.6             72.5             -75.6
C14   3.226   -1.329  -3.742  -94.2            -152.8           87.4
C15   3.219   -2.481  -4.558  6.4              -18.7            -74.8
C16   2.670   -3.720  -4.239  -15.2            86.8             119.8
C17   2.038   -3.867  -2.850  143.0            57.1             -270.3
H18   -3.668  5.850   5.074   13.3             42.5             65.2
H19   -4.057  5.765   3.369   -17.4            25.3             -3.8
H20   -4.777  4.740   4.380   -210.2           -163.4           33.9
H21   -0.956  2.751   3.606   30.2             7.1              23.9
H22   -2.674  1.661   1.243   21.8             19.9             23.1
H23   0.072   0.962   2.336   44.1             -11.2            17.5
H24   -1.650  -0.257  0.120   -30.7            7.5              -23.2
H25   1.290   -0.910  1.116   -23.8            3.9              0.4
H26   -0.424  -2.066  -1.129  19.4             -5.7             35.7
H27   0.972   -3.770  -0.664  6.2              -48.5            3.4
H28   2.338   -2.772  -0.005  -26.8            -4.0             -9.7
H29   2.506   -0.674  -1.762  -11.0            -27.6            -12.0
H30   3.559   -0.555  -4.200  49.0             128.0            -44.9
H31   3.550   -2.412  -5.704  -8.1             2.9              63.0
H32   2.672   -4.432  -4.927  -2.4             -73.8            -61.7
H33   1.698   -4.689  -2.728  -102.2           -224.4           61.3

Bond to hydrogen, length, relaxed length, force on H away from its neighbour:
C1–H18 1.002 1.085 75.9
C1–H19 1.070 1.087 13.3
C1–H20 0.893 1.087 267.2
C5–H21 1.037 1.080 38.5
C6–H22 1.130 1.085 -33.7
C7–H23 1.037 1.085 42.6
C8–H24 1.043 1.085 35.4
C9–H25 1.116 1.086 -19.4
C10–H26 1.164 1.086 -38.6
C11–H27 1.051 1.091 41.4
C11–H28 1.135 1.092 -27.6
C13–H29 1.119 1.083 -28.8
C14–H30 0.959 1.081 141.8
C15–H31 1.195 1.081 -62.5
C16–H32 0.990 1.081 95.9
C17–H33 0.898 1.083 252.5